Bond strengths, computed (gas phase, 298.15 K, ±2 kJ/mol)

C#CCC(CO)OP(=O)(O)O:

bond: radicals formed, bond dissociation enthalpy (kJ/mol)
C-H: [C]#CCC(CO)OP(=O)(O)O + [H], 559.2
O-P: C#CCC(CO)O[P](=O)O + [OH], 521.8
C-C: [C]#C + [CH2]C(CO)OP(=O)(O)O, 518.5
O-H: C#CCC(CO)OP([O])(=O)O + [H], 485.0
O-P: C#CCC([O])CO + O=[P](O)O, 484.9
O-H: C#CCC(C[O])OP(=O)(O)O + [H], 446.9
C-O: C#CC[CH]CO + [O]P(=O)(O)O, 409.7
C-H: C#CC[C](CO)OP(=O)(O)O + [H], 409.6
C-O: C#CCC([CH2])OP(=O)(O)O + [OH], 407.3
C-H: C#CCC([CH]O)OP(=O)(O)O + [H], 391.8
C-C: C#CC[CH]OP(=O)(O)O + [CH2]O, 378.2
C-H: C#C[CH]C(CO)OP(=O)(O)O + [H], 375.8
C-C: C#C[CH2] + O=P(O)(O)O[CH]CO, 327.3

CC(C)CCc1cccc(F)c1:

C-F: CC(C)CCc1c[c]ccc1 + [F], 529.3
C-H: CC(C)CCc1cc[c]c(F)c1 + [H], 483.0
C-H: CC(C)CCc1[c]c(F)ccc1 + [H], 480.7
C-H: CC(C)CCc1[c]ccc(F)c1 + [H], 474.6
C-H: CC(C)CCc1c[c]cc(F)c1 + [H], 471.8
C-C: [CH2]CC(C)C + Fc1c[c]ccc1, 432.0
C-H: [CH2]C(C)CCc1cccc(F)c1 + [H], 424.5
C-H: CC(C)[CH]Cc1cccc(F)c1 + [H], 415.7
C-H: C[C](C)CCc1cccc(F)c1 + [H], 402.7
C-C: [CH3] + C[CH]CCc1cccc(F)c1, 369.1
C-C: C[CH]C + [CH2]Cc1cccc(F)c1, 368.4
C-H: CC(C)C[CH]c1cccc(F)c1 + [H], 365.6
C-C: [CH2]C(C)C + [CH2]c1cccc(F)c1, 323.8